**Geometry (calculated, isolated molecules, Å, at the energy minimum)**

CSCC(=O)/C=C\c1ccncc1, C10H11NOS:

24
CSCC(=O)/C=C\c1ccncc1 C10H11NOS
C -1.176 0.508 -1.304
H -3.264 -0.270 3.043
S -1.901 1.349 1.898
C -3.431 0.476 2.270
C 3.643 0.298 -0.733
H -4.132 1.224 2.635
C 1.302 0.130 -1.245
H 0.085 0.343 1.125
C 1.368 -1.177 -0.762
H 2.501 1.883 -1.620
C -1.544 -0.343 -0.133
H 2.646 -2.670 0.101
N 3.707 -0.946 -0.250
C 0.062 0.721 -1.767
O -2.405 -1.194 -0.243
H 0.501 -1.823 -0.785
H -2.019 0.940 -1.828
C 2.578 -1.658 -0.277
C 2.485 0.870 -1.242
H -0.979 -0.886 1.867
H -3.836 0.001 1.379
C -0.935 -0.021 1.208
H 0.179 1.379 -2.620
H 4.566 0.863 -0.714

Rotational constants (GHz): 1.401, 0.371, 0.359

C[Si](C)(C)/C=C/C(=O)CCCO, C9H18O2Si:

30
C[Si](C)(C)/C=C/C(=O)CCCO C9H18O2Si
H 2.333 -0.762 0.372
C 1.940 1.094 1.429
H -3.137 -1.282 0.036
H -1.436 0.084 1.422
O 0.357 0.516 3.109
C -0.512 0.393 0.947
H 1.835 1.745 0.562
H 3.775 -0.239 3.006
C 3.306 -0.906 2.275
H 4.059 -1.623 1.953
C -1.235 -1.394 -2.632
H -3.641 0.410 0.035
H -1.025 -2.274 -2.023
O 2.279 -1.669 2.877
Si -1.790 0.040 -1.575
H -2.007 -1.662 -3.355
H -1.232 1.817 -3.213
C 0.574 0.669 1.916
H -4.132 -0.658 -1.277
H 3.729 0.292 0.565
C -3.312 -0.413 -0.600
H 0.556 0.771 -0.800
H -2.436 2.386 -2.056
H -0.330 -1.148 -3.190
H 1.681 -1.066 3.329
C -2.122 1.528 -2.652
C 2.842 -0.096 1.072
C -0.404 0.463 -0.390
H 2.399 1.670 2.232
H -2.913 1.313 -3.373

Rotational constants (GHz): 1.382, 0.338, 0.325